## Computed geometry and vibrations of O=C(Cc1nn[nH]n1)[C@H]1CCCCNC1, C9H15N5O (isolated molecules, Å, at the energy minimum)

30
C9H15N5O
C 1.308 1.064 -0.843
H 0.537 -2.803 0.889
C -1.533 0.790 -2.008
C -0.149 -1.054 -1.127
H -0.910 -1.585 -0.554
H -1.123 -0.439 5.064
C 1.001 -2.051 1.530
H 1.746 0.741 -1.791
C 0.369 2.251 -1.057
H -0.098 -0.260 -2.997
N -0.780 -0.431 -2.271
C 1.589 -0.962 0.630
N -1.342 -1.427 2.187
H -0.115 0.287 0.555
H 0.545 -1.802 -1.518
C -0.024 -1.552 2.482
N 0.250 -1.153 3.719
H 1.826 -2.505 2.071
H -1.367 2.929 -2.120
C -0.700 2.064 -2.127
H -0.115 2.477 -0.102
H 0.963 3.131 -1.313
H -1.979 0.708 -1.014
O 2.790 -0.860 0.527
N -0.951 -0.790 4.138
H -0.224 2.054 -3.114
H -2.361 0.846 -2.716
H 2.146 1.381 -0.222
C 0.619 -0.108 -0.155
N -1.917 -0.940 3.256

Frequencies (harmonic, cm-1): 13, 38, 48, 75, 101, 165, 189, 216, 256, 294, 320, 338, 363, 400, 424, 490, 532, 550, 602, 651, 708, 732, 742, 801, 810, 834, 848, 886, 890, 910, 962, 984, 1023, 1033, 1050, 1064, 1080, 1102, 1123, 1141, 1171, 1177, 1189, 1206, 1231, 1242, 1259, 1265, 1302, 1315, 1316, 1346, 1360, 1374, 1378, 1388, 1393, 1406, 1420, 1459, 1482, 1488, 1494, 1499, 1501, 1509, 1520, 1546, 1765, 3008, 3015, 3026, 3030, 3031, 3038, 3060, 3068, 3068, 3074, 3083, 3093, 3147, 3540, 3660
Zero-point energy: 159.7 kcal/mol
Entropy at 298.15 K (vibrations below 60 cm^-1 counted as 60): 487.1 J/(mol K)
Rotational constants (GHz): 0.944, 0.385, 0.337